## Conformers of CO[C@@H]1NN(CCO)[C@@H]2CC[C@H]21, computed (isolated molecules, atoms numbered as in the SMILES, hydrogens last, machine-learned potential, ±0.004 eV)

conformer  shape                                                                    ΔE (eV)
1          C1-O2-C3-N4 -75°; N4-N5-C6-C7 -76°; N5-C6-C7-O8 -57°; C6-C7-O8-H22 40°   0.000
2          C1-O2-C3-N4 -74°; N4-N5-C6-C7 -173°; N5-C6-C7-O8 59°; C6-C7-O8-H22 -40°  0.018
3          C1-O2-C3-N4 -75°; N4-N5-C6-C7 48°; N5-C6-C7-O8 -71°; C6-C7-O8-H22 41°    0.047
4          C1-O2-C3-N4 -178°; N4-N5-C6-C7 57°; N5-C6-C7-O8 -80°; C6-C7-O8-H22 49°   0.065
5          C1-O2-C3-N4 -176°; N4-N5-C6-C7 47°; N5-C6-C7-O8 -73°; C6-C7-O8-H22 45°   0.076